Bonds broken and formed, calculated (gas phase, 298.15 K, bond dissociation enthalpies in kJ/mol, machine-learned potential, ±2 kJ/mol)

OCc1cnno1 + OO → O + OC(O)c1cnno1
Broken: H-C in OCc1cnno1 340.3, O-O in OO 209.5
Formed: H-O in O 496.4, C-O in OC(O)c1cnno1 349.4
ΔH = 549.8 - 845.8 = -296.0 kJ/mol